**Computed conformers (isolated molecules, atoms numbered as in the SMILES, hydrogens last, ±0.4 kJ/mol)**

CC[C@@H]1CCC[C@@]2(F)CCC[C@]12C(C)(C)C

conformer: shape, relative energy (kJ/mol)
1: C1-C2-C3-C4 -60°; C11-C12-C13-C14 54°, 0.00
2: C1-C2-C3-C4 -158°; C11-C12-C13-C14 55°, 3.28
3: C1-C2-C3-C4 48°; C11-C12-C13-C14 -67°, 10.01

CC[C@@H]1CCC[C@@H]2CCC[C@@H]21

1: C1-C2-C3-C4 -176°; C2 on C3 equatorial; C8 on C7 equatorial; C10 on C11 axial, 0.00
2: C1-C2-C3-C4 -65°; C2 on C3 equatorial; C8 on C7 equatorial; C10 on C11 axial, 1.50
3: C1-C2-C3-C4 48°; C2 on C3 equatorial; C8 on C7 equatorial; C10 on C11 axial, 9.93
4: C1-C2-C3-C4 -173°, 15.90
5: C1-C2-C3-C4 -61°, 16.10

CC[C@@H]1CCC[C@@H]2CCC[C@H]21

1: C1-C2-C3-C4 -62°; C2 on C3 equatorial; C8 on C7 equatorial; C10 on C11 equatorial, 0.00
2: C1-C2-C3-C4 65°; C2 on C3 equatorial; C8 on C7 equatorial; C10 on C11 equatorial, 1.90
3: C1-C2-C3-C4 -71°, 25.13
4: C1-C2-C3-C4 -180°, 25.96

CC[C@@H]1CCC[C@H]2CCC[C@H]21

1: C1-C2-C3-C4 -66°; C2 on C3 equatorial; C8 on C7 axial; C10 on C11 equatorial, 0.00
2: C1-C2-C3-C4 -59°; C2 on C3 axial; C8 on C7 equatorial; C10 on C11 axial, 2.68
3: C1-C2-C3-C4 -166°; C2 on C3 axial; C8 on C7 equatorial; C10 on C11 axial, 3.30
4: C1-C2-C3-C4 -174°; C2 on C3 equatorial; C8 on C7 axial; C10 on C11 equatorial, 8.74
5: C1-C2-C3-C4 -59°, 9.49

CC[C@@H]1CCC[C@@H]2CCC[C@]21C(=O)c1cnc2c(c1)CCN2

1: C1-C2-C3-C4 -61°; C10-C11-C12-O13 -158°; C11-C12-C14-C15 45°; C2 on C3 equatorial; C8 on C7 equatorial; C10 on C11 equatorial; C12 on C11 axial, 0.00
2: C1-C2-C3-C4 -60°; C10-C11-C12-O13 -156°; C11-C12-C14-C15 42°; C2 on C3 equatorial; C8 on C7 equatorial; C10 on C11 equatorial; C12 on C11 axial, 0.60
3: C1-C2-C3-C4 -61°; C10-C11-C12-O13 -161°; C11-C12-C14-C15 -133°; C2 on C3 equatorial; C8 on C7 equatorial; C10 on C11 equatorial; C12 on C11 axial, 2.13
4: C1-C2-C3-C4 -70°; C10-C11-C12-O13 -151°; C11-C12-C14-C15 -54°; C2 on C3 equatorial; C8 on C7 equatorial; C10 on C11 equatorial; C12 on C11 axial, 7.38
5: C1-C2-C3-C4 -174°; C10-C11-C12-O13 -154°; C11-C12-C14-C15 -53°; C2 on C3 equatorial; C8 on C7 equatorial; C10 on C11 equatorial; C12 on C11 axial, 9.76

CC[C@@H]1CCC[C@H]2CCC[C@@]21C(=O)c1cnc2c(c1)CCN2

1: C1-C2-C3-C4 -54°; C10-C11-C12-O13 105°; C11-C12-C14-C15 -167°; C2 on C3 axial; C8 on C7 equatorial; C10 on C11 equatorial; C12 on C11 axial, 0.00
2: C1-C2-C3-C4 -145°; C10-C11-C12-O13 105°; C11-C12-C14-C15 -168°; C2 on C3 axial; C8 on C7 equatorial; C10 on C11 equatorial; C12 on C11 axial, 1.59
3: C1-C2-C3-C4 -59°; C10-C11-C12-O13 106°; C11-C12-C14-C15 3°, 5.93
4: C1-C2-C3-C4 -58°; C10-C11-C12-O13 105°; C11-C12-C14-C15 4°, 5.99
5: C1-C2-C3-C4 -58°; C10-C11-C12-O13 103°; C11-C12-C14-C15 -172°, 9.65